## Arch cut from germanium, Ge43H68, heated, 1.5 ps at each temperature, computed

temperature (K)	bonds left from before heating	pieces	outcome
300	100%	1	holds its shape
700	100%	1	holds its shape
1100	100%	1	holds its shape
1600	100%	1	bends but holds
2200	100%	1	bends but holds

---

## Elephant cut from silicon carbide, C35H62Si38, heated, 1.5 ps at each temperature

| temperature (K) | bonds left from before heating | pieces | outcome |
| --- | --- | --- | --- |
| 300 | 100% | 1 | holds its shape |
| 700 | 100% | 1 | holds its shape |
| 1100 | 100% | 1 | holds its shape |
| 1600 | 100% | 1 | holds its shape |
| 2200 | 100% | 1 | holds its shape |

---

## Mushroom cut from silicon, H30Si28, heated, 1.5 ps at each temperature

temperature (K),bonds left from before heating,pieces,outcome
300,100%,1,holds its shape
700,100%,1,holds its shape
1100,100%,1,holds its shape
1600,100%,1,holds its shape
2200,100%,1,holds its shape